## Conformers, calculated (isolated molecules, atoms numbered as in the SMILES, hydrogens last, from a machine-learned potential, ±0.1 kcal/mol)

### Cc1ccc(/C=N\O)c(C(=O)[C@@H]2O[C@@H]2CC(=O)c2ncns2)c1

{"conformer": "1", "shape": "C4-C5-C6-N7 46°; C6-N7-O8-H30 175°; C5-C9-C10-O11 12°; C9-C10-C12-O13 152°; O13-C14-C15-C16 -154°", "energy_above_the_lowest_kcal_per_mol": 0.00}
{"conformer": "2", "shape": "C4-C5-C6-N7 -43°; C6-N7-O8-H30 -175°; C5-C9-C10-O11 48°; C9-C10-C12-O13 -177°; O13-C14-C15-C16 -159°", "energy_above_the_lowest_kcal_per_mol": 0.49}
{"conformer": "3", "shape": "C4-C5-C6-N7 131°; C6-N7-O8-H30 -177°; C5-C9-C10-O11 146°; C9-C10-C12-O13 -12°; O13-C14-C15-C16 65°", "energy_above_the_lowest_kcal_per_mol": 0.72}
{"conformer": "4", "shape": "C4-C5-C6-N7 -45°; C6-N7-O8-H30 -176°; C5-C9-C10-O11 -22°; C9-C10-C12-O13 -22°; O13-C14-C15-C16 -141°", "energy_above_the_lowest_kcal_per_mol": 2.04}

### CC(=O)c1ccc(Br)s1

{"conformer": "1", "shape": "C1-C2-C4-C5 0°", "energy_above_the_lowest_kcal_per_mol": 0.00}
{"conformer": "2", "shape": "C1-C2-C4-C5 180°", "energy_above_the_lowest_kcal_per_mol": 0.90}

14
CC(=O)c1ccc(Br)s1 conformer 1, 0.00 kcal/mol
C -1.06 -2.16 0.09
C 0.29 -1.55 0.37
O 1.23 -2.21 0.77
C 0.44 -0.10 0.15
C -0.49 0.81 -0.30
C 0.03 2.12 -0.38
C 1.35 2.16 0.00
Br 2.44 3.67 0.05
S 1.96 0.63 0.47
H -1.01 -3.22 0.30
H -1.82 -1.69 0.70
H -1.33 -2.00 -0.96
H -1.50 0.55 -0.55
H -0.52 2.99 -0.71

14
CC(=O)c1ccc(Br)s1 conformer 2, 0.90 kcal/mol
C 0.88 1.66 -1.66
C 0.59 1.43 -0.20
O 0.80 2.28 0.65
C 0.02 0.12 0.19
C -0.30 -0.26 1.47
C -0.83 -1.57 1.55
C -0.89 -2.15 0.31
Br -1.51 -3.87 -0.08
S -0.32 -1.13 -0.94
H -0.03 1.56 -2.25
H 1.29 2.66 -1.79
H 1.60 0.92 -2.02
H -0.16 0.40 2.31
H -1.14 -2.06 2.45

### CC(C)(C)C(=S)CCF

{"conformer": "1", "shape": "C1-C2-C5-S6 4°; C2-C5-C7-C8 111°; C5-C7-C8-F9 -178°", "energy_above_the_lowest_kcal_per_mol": 0.00}
{"conformer": "2", "shape": "C1-C2-C5-S6 169°; C2-C5-C7-C8 -83°; C5-C7-C8-F9 180°", "energy_above_the_lowest_kcal_per_mol": 1.88}
{"conformer": "3", "shape": "C1-C2-C5-S6 13°; C2-C5-C7-C8 97°; C5-C7-C8-F9 66°", "energy_above_the_lowest_kcal_per_mol": 2.48}